Computed isomers of C8H15NO2 (isolated molecules, 298.15 K, ±0.9 kJ/mol)

isomer: ΔH relative to the lowest isomer listed (kJ/mol)
CC(=O)O[C@@H]1CC[C@H](CN)C1: 0
CC(=O)O[C@@H]1CC[C@@H](CN)C1: 1